Computed enthalpies of homolysis of CCC=CCC(F)(F)F (gas phase, 298.15 K, ±2 kJ/mol):

bond	radicals formed	enthalpy of homolysis (kJ/mol)
C-F	CCC=CC[C](F)F + fluorine atom, [F]	535
C-H	CCC=[C]CC(F)(F)F + hydrogen atom, [H]	461
C-H	CC[C]=CCC(F)(F)F + hydrogen atom, [H]	454
C-C	[CH]=CCC + [CH2]C(F)(F)F	438
C-H	[CH2]CC=CCC(F)(F)F + hydrogen atom, [H]	426
C-C	ethyl radical, [CH2]C + [CH]=CCC(F)(F)F	424
C-H	CCC=C[CH]C(F)(F)F + hydrogen atom, [H]	373
C-C	[CH2]C=CCC + F[C](F)F	363
C-H	C[CH]C=CCC(F)(F)F + hydrogen atom, [H]	356
C-C	methyl radical, [CH3] + [CH2]C=CCC(F)(F)F	316